One bond to hydrogen stretched or pressed, calculated positions (Å) and forces (eV/Å, ±0.009). Atoms in the order of the SMILES, hydrogens last

molecule,bond,relaxed length (Å),length (Å),"force on H, away from its neighbour (eV/Å)",energy above the relaxed shape (eV)
C[C@@H](CB(O)O)OC(=O)CC(F)F,C10–H23,1.08,0.95,6.54,0.38

**C[C@@H](CB(O)O)OC(=O)CC(F)F**

atom,x (Å),y (Å),z (Å),Fx (eV/Å),Fy (eV/Å),Fz (eV/Å)
C1,-0.80,2.28,0.90,-0.01,0.00,-0.03
C2,-0.33,0.84,0.95,0.01,-0.01,0.02
C3,-1.29,-0.07,1.69,0.01,0.01,0.01
B4,-0.87,-1.60,1.85,0.00,0.01,-0.01
O5,-1.26,-2.33,2.94,-0.01,-0.01,0.02
O6,-0.14,-2.29,0.94,0.00,0.01,-0.02
O7,-0.24,0.32,-0.41,0.01,-0.02,-0.06
C8,0.84,0.70,-1.12,0.12,0.04,0.00
O9,1.73,1.40,-0.70,-0.02,0.01,0.02
C10,0.83,0.09,-2.49,5.59,2.32,1.50
C11,1.85,-1.03,-2.54,0.16,0.09,0.04
F12,1.48,-1.99,-1.64,-0.03,-0.01,0.00
F13,1.85,-1.60,-3.76,-0.02,-0.01,-0.02
H14,-0.89,2.67,1.91,0.00,0.01,0.02
H15,-0.10,2.90,0.35,0.00,0.00,0.00
H16,-1.78,2.33,0.43,0.00,0.00,0.00
H17,0.67,0.79,1.38,-0.01,0.00,-0.01
H18,-2.26,-0.03,1.18,-0.01,0.00,0.00
H19,-1.46,0.37,2.68,0.00,0.00,0.00
H20,-1.76,-1.81,3.57,0.00,0.00,-0.01
H21,0.08,-1.78,0.16,0.00,-0.01,0.02
H22,1.13,0.85,-3.21,0.08,0.02,0.03
H23,-0.02,-0.27,-2.72,-5.88,-2.43,-1.52
H24,2.86,-0.71,-2.29,0.00,-0.02,0.00